Tautomers, computed (gas phase, 298.15 K, ±0.7 kcal/mol):

| tautomer A | tautomer B | ΔH (A to B) (kcal/mol) | ΔG (A to B) (kcal/mol) |
| --- | --- | --- | --- |
| CSCOC(O)=NCCc1ccccc1 | CSCOC(=O)NCCc1ccccc1 | -19.2 | -19.3 |